# Calculated tautomeric equilibria (gas phase, 298.15 K, ±0.02 eV)

tautomer A: tautomer B; ΔH (A to B) (eV); ΔG (A to B) (eV); B at equilibrium (%)
OOC(O)=Cc1ccco1: O=C(Cc1ccco1)OO; -0.826; -0.824; >99
[O-][N+](O)=C1C=C(O)N(Cl)CC1: O=C1CC([N+](=O)[O-])CCN1Cl; -0.947; -0.939; >99
O=C1CC(=[N+]([O-])O)CCN1Cl: O=C1CC([N+](=O)[O-])CCN1Cl; -0.509; -0.482; >99
O=[N+]([O-])C1C=C(O)N(Cl)CC1: O=C1CC([N+](=O)[O-])CCN1Cl; -0.790; -0.782; >99